Vibrations (computed, gas phase, harmonic):

**CC(=O)N[C@H]1CCNC[C@H]1CO, C8H16N2O2**

Frequencies (harmonic, cm-1): 56, 77, 90, 130, 155, 189, 219, 231, 268, 316, 381, 394, 436, 458, 494, 509, 577, 617, 630, 646, 661, 796, 811, 888, 904, 949, 963, 976, 1024, 1040, 1058, 1062, 1090, 1094, 1123, 1141, 1167, 1178, 1205, 1231, 1264, 1277, 1283, 1307, 1340, 1369, 1375, 1386, 1398, 1411, 1413, 1437, 1467, 1478, 1480, 1490, 1496, 1506, 1513, 1517, 1557, 1724, 2899, 2922, 2997, 3048, 3051, 3057, 3072, 3082, 3088, 3095, 3105, 3139, 3153, 3539, 3649, 3680
Zero-point energy: 156.2 kcal/mol
Entropy at 298.15 K (vibrations below 60 cm^-1 counted as 60): 451.5 J/(mol K)
Rotational constants (GHz): 1.271, 0.738, 0.562

**CC(=O)N[C@H]1CCNC[C@@H]1CO, C8H16N2O2**

Frequencies (harmonic, cm-1): 62, 78, 84, 115, 144, 187, 220, 250, 281, 312, 346, 396, 411, 456, 475, 491, 571, 622, 645, 658, 670, 792, 805, 897, 914, 918, 953, 962, 1005, 1019, 1024, 1062, 1096, 1110, 1136, 1142, 1164, 1181, 1197, 1257, 1264, 1279, 1306, 1327, 1329, 1369, 1369, 1391, 1396, 1398, 1411, 1418, 1462, 1478, 1484, 1492, 1496, 1500, 1502, 1510, 1559, 1722, 2985, 3001, 3018, 3033, 3045, 3057, 3062, 3071, 3076, 3094, 3096, 3136, 3158, 3504, 3640, 3685
Zero-point energy: 156.2 kcal/mol
Entropy at 298.15 K (vibrations below 60 cm^-1 counted as 60): 454.0 J/(mol K)
Rotational constants (GHz): 1.482, 0.662, 0.516

**O=C1NC(=O)[C@H](c2cccs2)[C@H]1S, C8H7NO2S2**

Frequencies (harmonic, cm-1): 6, 16, 83, 109, 133, 174, 238, 265, 272, 303, 414, 496, 524, 568, 602, 616, 627, 658, 675, 710, 713, 748, 787, 839, 859, 876, 888, 910, 918, 958, 1062, 1089, 1101, 1190, 1198, 1217, 1220, 1263, 1294, 1318, 1360, 1378, 1402, 1483, 1582, 1806, 1849, 2698, 3080, 3110, 3214, 3229, 3258, 3620
Zero-point energy: 87.2 kcal/mol
Entropy at 298.15 K (vibrations below 60 cm^-1 counted as 60): 455.3 J/(mol K)
Rotational constants (GHz): 1.036, 0.441, 0.415

**O=CN1CC[C@H](C(F)(F)F)C1, C6H8F3NO**

Frequencies (harmonic, cm-1): 28, 73, 100, 144, 189, 232, 275, 332, 340, 412, 492, 509, 578, 589, 697, 724, 838, 880, 911, 963, 974, 998, 1028, 1103, 1122, 1172, 1198, 1212, 1236, 1250, 1265, 1306, 1313, 1352, 1360, 1371, 1413, 1441, 1456, 1503, 1527, 1536, 1748, 2983, 3027, 3062, 3074, 3082, 3109, 3116, 3144
Zero-point energy: 91.2 kcal/mol
Entropy at 298.15 K (vibrations below 60 cm^-1 counted as 60): 417.0 J/(mol K)
Rotational constants (GHz): 2.222, 0.652, 0.565

**CC(C)NC[C@H]1C[C@H]2CCCC[C@H]2[C@H]1O, C13H25NO**

Frequencies (harmonic, cm-1): 29, 43, 65, 102, 153, 173, 184, 220, 230, 237, 268, 276, 322, 331, 358, 384, 412, 456, 461, 482, 496, 546, 586, 616, 680, 731, 772, 804, 814, 830, 867, 869, 883, 920, 924, 931, 953, 965, 975, 998, 1012, 1043, 1062, 1066, 1091, 1106, 1116, 1120, 1132, 1146, 1165, 1176, 1179, 1206, 1214, 1232, 1257, 1272, 1281, 1287, 1304, 1322, 1324, 1346, 1351, 1357, 1364, 1368, 1373, 1381, 1384, 1387, 1402, 1405, 1411, 1416, 1422, 1472, 1480, 1487, 1489, 1491, 1494, 1496, 1503, 1510, 1513, 1514, 1518, 2979, 2984, 3004, 3013, 3019, 3021, 3024, 3027, 3029, 3030, 3036, 3040, 3043, 3060, 3065, 3071, 3076, 3090, 3101, 3103, 3109, 3121, 3130, 3480, 3589
Zero-point energy: 233.1 kcal/mol
Entropy at 298.15 K (vibrations below 60 cm^-1 counted as 60): 507.9 J/(mol K)
Rotational constants (GHz): 1.291, 0.287, 0.276